## Computed geometry and vibrations (isolated molecules, Å, at the energy minimum)

### CC(C)(C)[C@H]1C[C@@H](CN)OC1=O, C9H17NO2

29
C9H17NO2
C 2.5078 -0.2590 0.4352
H -2.6413 1.8914 -0.8925
H 0.9889 1.1433 -1.4217
O -1.3157 -1.8136 -1.4046
H 2.2197 0.1662 -2.2162
C -2.5563 1.7073 1.1295
H 1.8702 -2.8511 -0.0461
N -2.2477 2.4024 -0.1130
C -1.1764 -1.0920 -0.4591
H 2.3419 0.7787 0.7249
C 1.2634 0.1233 -1.6941
H 2.6720 -2.1928 -1.4735
H 0.1532 -1.6105 1.0783
H 2.5889 -0.8603 1.3429
H 0.9537 -2.6158 -1.5408
C 1.3887 -0.7788 -0.4671
H 3.4622 -0.3120 -0.0898
H -2.6661 3.3213 -0.1170
H -2.1015 -0.1507 2.0930
H -0.0461 1.3644 0.4719
C 0.0813 -0.7964 0.3466
C -0.2942 0.4918 1.0745
H 0.5169 -0.2622 -2.3874
O -2.2225 -0.3994 0.0585
H 0.1777 0.5864 2.0496
C 1.7368 -2.1993 -0.9119
H -3.6228 1.5039 1.2696
H -2.2242 2.3207 1.9686
C -1.8084 0.3927 1.1915

Harmonic vibrations (cm^-1): 43, 70, 96, 164, 179, 228, 243, 258, 266, 277, 292, 319, 321, 342, 373, 408, 482, 530, 581, 608, 646, 723, 786, 832, 864, 892, 947, 953, 954, 966, 983, 991, 1026, 1045, 1062, 1080, 1127, 1133, 1173, 1205, 1218, 1232, 1266, 1284, 1303, 1320, 1332, 1360, 1380, 1401, 1404, 1419, 1431, 1435, 1485, 1493, 1500, 1503, 1507, 1515, 1517, 1531, 1657, 1835, 3005, 3006, 3024, 3027, 3034, 3044, 3076, 3077, 3094, 3100, 3104, 3110, 3122, 3134, 3141, 3514, 3602
Zero-point energy: 676 kJ/mol
Entropy at 298.15 K (vibrations below 60 cm^-1 counted as 60): 460.3 J/(mol K)
Rotational constants (GHz): 1.526, 0.655, 0.572

### C#Cc1nnc(N(C)C)nc1OC(=O)c1n[nH]c(O)n1, C10H9N7O3

29
C10H9N7O3
H 0.9448 -4.6871 -0.5546
N 0.2777 -1.5880 3.3246
N 0.8880 -1.9724 4.4707
N -0.5530 -1.0101 -2.7019
C -0.2546 -1.3095 -1.4351
C 1.3076 -1.2326 2.5808
C 0.2068 -2.6201 -1.1238
H -2.1213 1.8091 -4.3120
O 3.0346 -2.1405 5.3457
C -0.4047 -0.3183 -0.4519
C 1.1612 -0.7406 1.1952
H -2.3498 4.1225 -1.6622
N -1.6294 2.3098 -2.3473
H -1.7759 3.0260 -0.3927
O -0.1560 -0.6118 0.8650
C 0.5987 -3.7168 -0.8110
C -1.7811 2.6674 -3.7455
N -0.8371 0.8764 -0.7150
O 2.0654 -0.4772 0.4613
H -0.8369 3.0129 -4.1740
C -1.5844 3.3995 -1.3916
H 0.3576 -2.3075 5.2542
N -0.9840 0.1954 -3.0088
C 2.2175 -1.8261 4.3452
H -0.6111 3.8973 -1.3981
C -1.1342 1.0986 -2.0156
H -2.5136 3.4681 -3.8133
H 3.9318 -1.9637 5.0445
N 2.5352 -1.3608 3.1670

Harmonic vibrations (cm^-1): 21, 28, 43, 50, 58, 74, 89, 106, 116, 151, 163, 168, 222, 236, 256, 281, 345, 362, 392, 407, 431, 461, 470, 496, 499, 526, 532, 611, 626, 636, 668, 679, 693, 716, 740, 742, 771, 796, 807, 887, 932, 1001, 1037, 1080, 1087, 1121, 1133, 1141, 1167, 1178, 1188, 1211, 1222, 1289, 1339, 1358, 1411, 1437, 1448, 1459, 1492, 1497, 1500, 1510, 1516, 1527, 1570, 1598, 1630, 1650, 1832, 2175, 3022, 3026, 3111, 3112, 3176, 3177, 3463, 3674, 3816
Zero-point energy: 536 kJ/mol
Entropy at 298.15 K (vibrations below 60 cm^-1 counted as 60): 593.9 J/(mol K)
Rotational constants (GHz): 0.796, 0.167, 0.148

### NS(=O)(=O)/C(=C/NC(=O)Nc1cnccn1)c1c[nH]nn1, C9H10N8O3S

31
C9H10N8O3S
C -3.0559 -2.7176 -2.3162
H -2.2663 -0.7192 -4.7538
H -0.2547 0.0055 -0.5761
N -0.7040 0.5087 -2.9956
H 3.5177 0.4479 3.0405
N 0.2759 0.8225 -0.8847
C -1.4986 -0.5936 -2.7263
N -0.0941 -0.8303 1.3649
C 0.3605 0.0098 3.3685
N -1.5080 -1.1072 -1.5082
H 4.1999 0.9548 1.5875
N -0.6700 -1.6076 2.2342
C 0.1697 1.2350 -2.1931
C 1.2640 1.2234 1.2772
N -0.3927 -1.1065 3.4420
C 0.5534 0.1861 2.0142
C -2.2882 -2.1740 -1.3043
H 0.6648 0.5851 4.2215
H -0.7224 0.8709 -3.9342
H -3.6849 -3.5787 -2.1457
H -0.7527 -1.5678 4.2585
C 1.1138 1.4937 -0.0372
N -3.0513 -2.1978 -3.5540
O 2.8921 3.2295 1.2967
H 1.6700 2.3028 -0.4880
O 1.8803 2.4642 3.4447
N 3.7304 1.2304 2.4386
H -2.2817 -2.5851 -0.3038
C -2.2799 -1.1465 -3.7581
O 0.7807 2.1687 -2.6653
S 2.4321 2.1928 2.1556

Harmonic vibrations (cm^-1): 21, 34, 44, 53, 67, 86, 92, 118, 145, 171, 218, 234, 250, 253, 277, 322, 351, 375, 389, 421, 435, 462, 498, 530, 563, 569, 593, 602, 605, 635, 664, 697, 718, 736, 748, 758, 764, 835, 848, 855, 865, 892, 931, 951, 989, 990, 994, 1031, 1032, 1068, 1076, 1092, 1096, 1137, 1172, 1198, 1216, 1241, 1250, 1267, 1298, 1317, 1328, 1346, 1383, 1414, 1420, 1503, 1512, 1517, 1523, 1586, 1595, 1606, 1635, 1694, 1783, 3162, 3188, 3209, 3222, 3304, 3348, 3529, 3629, 3645, 3665
Zero-point energy: 585 kJ/mol
Entropy at 298.15 K (vibrations below 60 cm^-1 counted as 60): 583.8 J/(mol K)
Rotational constants (GHz): 0.514, 0.171, 0.132